# Bond strengths, computed (gas phase, 298.15 K, some bonds left out, ±0.02 eV)

## CC(C)CC=CC(=O)CC(N)=O

| bond | radicals formed | bond dissociation enthalpy (eV) |
| --- | --- | --- |
| C-C | [CH3] + C[CH]CC=CC(=O)CC(N)=O | 3.858 |
| C-C | C[CH]C + [CH2]C=CC(=O)CC(N)=O | 3.113 |
| C-C | [CH2]C(C)C + [CH]=CC(=O)CC(N)=O | 4.447 |
| C-C | [CH]=CCC(C)C + NC(=O)C[C]=O | 4.291 |
| C-C | CC(C)CC=C[C]=O + [CH2]C(N)=O | 3.517 |
| C-C | [CH2]C(=O)C=CCC(C)C + N[C]=O | 3.602 |
| C-N | CC(C)CC=CC(=O)C[C]=O + [NH2] | 4.379 |
| C-H | [CH2]C(C)CC=CC(=O)CC(N)=O + [H] | 4.414 |
| C-H | C[C](C)CC=CC(=O)CC(N)=O + [H] | 4.190 |
| C-H | CC(C)[CH]C=CC(=O)CC(N)=O + [H] | 3.585 |
| C-H | CC(C)C[C]=CC(=O)CC(N)=O + [H] | 4.635 |
| C-H | CC(C)CC=[C]C(=O)CC(N)=O + [H] | 4.760 |
| C-H | CC(C)CC=CC(=O)[CH]C(N)=O + [H] | 3.960 |
| N-H | CC(C)CC=CC(=O)CC([NH])=O + [H] | 4.956 |

## N#CCNC(=O)NCC=O

| bond | radicals formed | bond dissociation enthalpy (eV) |
| --- | --- | --- |
| C-C | [C]#N + [CH2]NC(=O)NCC=O | 4.811 |
| C-N | [CH2]C#N + [NH]C(=O)NCC=O | 3.522 |
| C-N | N#CC[NH] + O=[C]NCC=O | 4.135 |
| C-N | N#CCN[C]=O + [NH]CC=O | 4.210 |
| C-N | N#CCNC([NH])=O + [CH2]C=O | 3.736 |
| C-C | [CH2]NC(=O)NCC#N + [CH]=O | 3.406 |
| C-H | N#C[CH]NC(=O)NCC=O + [H] | 3.668 |
| N-H | N#CC[N]C(=O)NCC=O + [H] | 4.482 |
| N-H | N#CCNC(=O)[N]CC=O + [H] | 4.589 |
| C-H | N#CCNC(=O)N[CH]C=O + [H] | 3.464 |
| C-H | N#CCNC(=O)NC[C]=O + [H] | 3.956 |

## COC(=O)C(N)C(=O)OCC(N)=O

| bond | radicals formed | bond dissociation enthalpy (eV) |
| --- | --- | --- |
| C-O | [CH3] + NC(=O)COC(=O)C(N)C([O])=O | 3.896 |
| C-O | C[O] + NC(=O)COC(=O)C(N)[C]=O | 4.412 |
| C-C | CO[C]=O + N[CH]C(=O)OCC(N)=O | 3.151 |
| C-N | COC(=O)[CH]C(=O)OCC(N)=O + [NH2] | 3.511 |
| C-C | COC(=O)[CH]N + NC(=O)CO[C]=O | 3.204 |
| C-O | COC(=O)C(N)[C]=O + NC(=O)C[O] | 4.303 |
| C-C | [CH2]OC(=O)C(N)C(=O)OC + N[C]=O | 3.827 |
| C-N | COC(=O)C(N)C(=O)OC[C]=O + [NH2] | 4.426 |
| C-H | COC(=O)[C](N)C(=O)OCC(N)=O + [H] | 3.207 |
| N-H | COC(=O)C([NH])C(=O)OCC(N)=O + [H] | 4.422 |
| C-H | COC(=O)C(N)C(=O)O[CH]C(N)=O + [H] | 4.143 |
| N-H | COC(=O)C(N)C(=O)OCC([NH])=O + [H] | 5.003 |

## O=CCC=NCc1ccccc1

| bond | radicals formed | bond dissociation enthalpy (eV) |
| --- | --- | --- |
| C-C | [CH]=O + [CH2]C=NCc1ccccc1 | 3.121 |
| C-C | [CH2]C=O + [CH]=NCc1ccccc1 | 3.599 |
| C-N | [N]=CCC=O + [CH2]c1ccccc1 | 2.745 |
| C-C | [CH2]N=CCC=O + [c]1ccccc1 | 3.940 |
| C-H | O=[C]CC=NCc1ccccc1 + [H] | 3.882 |
| C-H | O=C[CH]C=NCc1ccccc1 + [H] | 3.664 |
| C-H | O=CC[C]=NCc1ccccc1 + [H] | 4.220 |
| C-H | O=CCC=N[CH]c1ccccc1 + [H] | 3.372 |
| C-H | O=CCC=NCc1[c]cccc1 + [H] | 4.884 |
| C-H | O=CCC=NCc1c[c]ccc1 + [H] | 4.883 |
| C-H | O=CCC=NCc1cc[c]cc1 + [H] | 4.892 |

## ClC(Cl)c1cccs1

| bond | radicals formed | bond dissociation enthalpy (eV) |
| --- | --- | --- |
| C-Cl | [Cl] + Cl[CH]c1cccs1 | 2.781 |
| C-C | Cl[CH]Cl + [c]1cccs1 | 4.432 |
| C-H | Cl[C](Cl)c1cccs1 + [H] | 4.065 |
| C-H | ClC(Cl)c1[c]ccs1 + [H] | 5.030 |
| C-H | ClC(Cl)c1c[c]cs1 + [H] | 5.029 |
| C-H | ClC(Cl)c1cc[c]s1 + [H] | 5.108 |

## N#Cc1cscc1C=O

| bond | radicals formed | bond dissociation enthalpy (eV) |
| --- | --- | --- |
| C-C | [C]#N + O=Cc1[c]csc1 | 5.858 |
| C-C | N#Cc1[c]csc1 + [CH]=O | 4.392 |
| C-H | N#Cc1[c]scc1C=O + [H] | 5.184 |
| C-H | N#Cc1cs[c]c1C=O + [H] | 5.217 |
| C-H | N#Cc1cscc1[C]=O + [H] | 3.980 |